## Geometry, calculated (gas phase, Å, at the energy minimum)

20
C5H9NO5
O 0.28 -3.32 -1.59
H 0.39 3.87 0.47
C -0.31 0.10 -0.72
H -0.97 -2.78 1.09
H 0.87 3.29 2.08
O 1.42 -2.82 0.18
H -1.81 -1.86 -1.41
C -0.84 -2.20 0.18
H -0.26 2.18 -1.16
C 0.30 1.47 -0.54
O -0.63 -0.27 -1.83
H -1.29 -0.33 1.11
H 1.33 1.42 -0.93
N 0.39 -2.85 -0.49
O -1.95 -2.37 -0.60
H 0.41 -0.72 1.12
H 1.96 3.05 0.69
C -0.49 -0.76 0.51
O 0.29 1.83 0.82
C 0.92 3.08 1.02
SMILES: COCC(=O)C[C@@H](O)[N+](=O)[O-]

20
C7H12S
C -1.20 0.10 2.32
H 1.44 -0.98 -2.57
H -0.06 1.50 -1.53
S 2.34 1.71 -1.47
H 0.39 1.20 1.23
H -1.95 0.81 2.01
C -1.08 -0.65 -0.17
H -1.32 0.39 -0.37
C 0.76 1.03 -2.06
H 0.06 -2.25 -1.15
H 0.71 1.34 -3.10
H -1.35 -0.32 3.30
C -0.60 -0.78 1.26
H 1.02 0.08 2.53
C -0.06 -1.17 -1.14
C 0.73 -0.46 -1.95
H 2.30 1.13 -0.26
C 0.21 0.33 1.85
H -2.01 -1.21 -0.29
H -0.33 -1.78 1.56
SMILES: SC/C=C\CC1CC1

23
C6H11NO4S
H 3.76 1.16 -0.02
H -2.47 0.54 0.99
C -0.30 1.24 -0.18
O -0.17 1.40 1.01
H 2.23 2.74 -1.35
C -2.39 0.04 0.03
C 2.79 0.90 -0.43
H 0.16 -1.24 1.02
O -3.21 -2.25 0.95
H 3.26 -1.15 -0.57
C 2.53 -0.37 -0.73
N -1.40 0.69 -0.77
S -2.05 -1.70 0.31
O 0.59 1.61 -1.12
H 1.70 2.57 0.33
C 1.85 2.04 -0.62
H -0.51 -2.78 1.64
H -1.30 0.39 -1.73
H -1.01 -1.23 2.37
H -3.36 0.03 -0.47
O -1.58 -2.24 -0.94
C -0.71 -1.73 1.46
H 1.58 -0.67 -1.16
SMILES: C=CCOC(=O)NCS(C)(=O)=O